## Conformers of CS(=O)(=O)[C@@H]1CCCC[C@@H]2CO[C@@H](C(N)=O)[C@@H]21 (calculated, isolated molecules, atoms numbered as in the SMILES, hydrogens last, machine-learned potential, ±0.004 eV)

conformer	shape	energy above the lowest (eV)
1	C1-S2-C5-C6 176°; O12-C13-C14-N15 -25°; C13-C14-N15-H34 -175°	0.000
2	C1-S2-C5-C6 -61°; O12-C13-C14-N15 -153°; C13-C14-N15-H34 -170°; hydrogen bond N15-H···O4 2.14 Å	0.085
3	C1-S2-C5-C6 -175°; O12-C13-C14-N15 -35°; C13-C14-N15-H34 179°	0.094
4	C1-S2-C5-C6 -175°; O12-C13-C14-N15 -83°; C13-C14-N15-H34 -176°	0.123